# Conformers (calculated, isolated molecules, atoms numbered as in the SMILES, hydrogens last, machine-learned potential, ±0.004 eV)

## N#C[C@@H]1CCC[C@H](C(N)=O)C1

| conformer | shape | energy above the lowest (eV) |
| --- | --- | --- |
| 1 | C6-C7-C8-N9 116°; C7-C8-N9-H20 3°; C2 on C3 equatorial; C8 on C7 equatorial | 0.000 |
| 2 | C6-C7-C8-N9 -64°; C7-C8-N9-H20 7°; C2 on C3 equatorial; C8 on C7 equatorial | 0.066 |
| 3 | C6-C7-C8-N9 -174°; C7-C8-N9-H20 24°; C2 on C3 axial; C8 on C7 axial | 0.098 |
| 4 | C6-C7-C8-N9 9°; C7-C8-N9-H20 -172°; C2 on C3 axial; C8 on C7 axial | 0.118 |

## Cc1ccc(-c2ccc(CC#N)cc2)cc1

| conformer | shape | energy above the lowest (eV) |
| --- | --- | --- |
| 1 | C4-C5-C6-C7 38°; C8-C9-C10-C11 173° | 0.000 |
| 2 | C4-C5-C6-C7 142°; C8-C9-C10-C11 80° | 0.024 |

## CC[C@@H](Cc1ccc([N+](=O)[O-])cc1)C(=O)O

| conformer | shape | energy above the lowest (eV) |
| --- | --- | --- |
| 1 | C1-C2-C3-C4 179°; C2-C3-C4-C5 -178°; C3-C4-C5-C6 82°; C7-C8-N9-O10 -179°; C2-C3-C14-O15 -66° | 0.000 |
| 2 | C1-C2-C3-C4 -60°; C2-C3-C4-C5 -166°; C3-C4-C5-C6 -95°; C7-C8-N9-O10 0°; C2-C3-C14-O15 -101° | 0.021 |
| 3 | C1-C2-C3-C4 68°; C2-C3-C4-C5 -174°; C3-C4-C5-C6 82°; C7-C8-N9-O10 180°; C2-C3-C14-O15 -87° | 0.023 |
| 4 | C1-C2-C3-C4 176°; C2-C3-C4-C5 -64°; C3-C4-C5-C6 106°; C7-C8-N9-O10 -179°; C2-C3-C14-O15 -34° | 0.034 |
| 5 | C1-C2-C3-C4 178°; C2-C3-C4-C5 180°; C3-C4-C5-C6 76°; C7-C8-N9-O10 -180°; C2-C3-C14-O15 114° | 0.043 |

## C#C[C@@](Cc1cccc(C(=O)c2nnn[nH]2)c1)(OC(C)C)[N+](=O)[O-]

| conformer | shape | energy above the lowest (eV) |
| --- | --- | --- |
| 1 | C2-C3-C4-C5 -173°; C3-C4-C5-C6 103°; C8-C9-C10-O11 9°; C9-C10-C12-N13 3°; C2-C3-O18-C19 43° | 0.000 |
| 2 | C2-C3-C4-C5 -173°; C3-C4-C5-C6 -81°; C8-C9-C10-O11 -176°; C9-C10-C12-N13 0°; C2-C3-O18-C19 45° | 0.053 |
| 3 | C2-C3-C4-C5 49°; C3-C4-C5-C6 -132°; C8-C9-C10-O11 -18°; C9-C10-C12-N13 -8°; C2-C3-O18-C19 35° | 0.076 |
| 4 | C2-C3-C4-C5 -58°; C3-C4-C5-C6 90°; C8-C9-C10-O11 179°; C9-C10-C12-N13 4°; C2-C3-O18-C19 54° | 0.103 |
| 5 | C2-C3-C4-C5 -162°; C3-C4-C5-C6 120°; C8-C9-C10-O11 33°; C9-C10-C12-N13 -162°; C2-C3-O18-C19 28°; hydrogen bond N16-H···O23 1.99 Å | 0.137 |

## CC(=O)N[C@@H]1CCC[C@@H](Sc2ccccc2)C1

| conformer | shape | energy above the lowest (eV) |
| --- | --- | --- |
| 1 | C1-C2-N4-C5 -180°; C2-N4-C5-C6 -160°; C8-C9-S10-C11 -65°; C9-S10-C11-C12 113°; N4 on C5 axial; S10 on C9 equatorial | 0.000 |
| 2 | C1-C2-N4-C5 -178°; C2-N4-C5-C6 -78°; C8-C9-S10-C11 -63°; C9-S10-C11-C12 109°; N4 on C5 axial; S10 on C9 equatorial | 0.005 |
| 3 | C1-C2-N4-C5 -179°; C2-N4-C5-C6 -80°; C8-C9-S10-C11 -65°; C9-S10-C11-C12 107°; N4 on C5 axial; S10 on C9 equatorial | 0.007 |
| 4 | C1-C2-N4-C5 -179°; C2-N4-C5-C6 -159°; C8-C9-S10-C11 -63°; C9-S10-C11-C12 111°; N4 on C5 equatorial; S10 on C9 axial | 0.013 |

## CC(=O)N[C@@H]1CCC[C@H](Sc2ccccc2)C1

| conformer | shape | energy above the lowest (eV) |
| --- | --- | --- |
| 1 | C1-C2-N4-C5 177°; C2-N4-C5-C6 -80°; C8-C9-S10-C11 175°; C9-S10-C11-C12 116°; N4 on C5 equatorial; S10 on C9 equatorial | 0.000 |
| 2 | C1-C2-N4-C5 -177°; C2-N4-C5-C6 -158°; C8-C9-S10-C11 175°; C9-S10-C11-C12 -20°; N4 on C5 equatorial; S10 on C9 equatorial | 0.004 |
| 3 | C1-C2-N4-C5 -176°; C2-N4-C5-C6 -156°; C8-C9-S10-C11 62°; C9-S10-C11-C12 68°; N4 on C5 equatorial; S10 on C9 equatorial | 0.007 |
| 4 | C1-C2-N4-C5 178°; C2-N4-C5-C6 -82°; C8-C9-S10-C11 62°; C9-S10-C11-C12 -113°; N4 on C5 equatorial; S10 on C9 equatorial | 0.008 |
| 5 | C1-C2-N4-C5 180°; C2-N4-C5-C6 63°; C8-C9-S10-C11 176°; C9-S10-C11-C12 -73°; N4 on C5 equatorial; S10 on C9 equatorial | 0.079 |